Effects of one substituent, calculated (gas phase, 298.15 K, from a machine-learned potential, ±0.5 kcal/mol)

**Bond dissociation enthalpy**

substituent	molecule	product	bond dissociation enthalpy (kcal/mol)
methoxycarbonyl	COC(=O)c1ccc(OC)s1	COC(=O)c1[c]cc(OC)s1 + [H]	116.3
bromo	COc1ccc(Br)s1	COc1c[c]c(Br)s1 + [H]	116.3
H	2-methoxythiophene, COc1cccs1	COc1c[c]cs1 + [H]	114.9
aminomethyl	COc1ccc(CN)s1	COc1c[c]c(CN)s1 + [H]	114.7
acetamido	COc1ccc(NC(C)=O)s1	COc1c[c]c(NC(C)=O)s1 + [H]	115.7

substituent	molecule	product	bond dissociation enthalpy (kcal/mol)
methoxymethyl	C=C(C)C(CCOC)N=O	C=C(C)[CH]CCOC + [N]=O	27.6
dimethylphosphino	C=C(C)C(CP(C)C)N=O	C=C(C)[CH]CP(C)C + [N]=O	26.0
4-cyanophenyl	C=C(C)C(Cc1ccc(C#N)cc1)N=O	C=C(C)[CH]Cc1ccc(C#N)cc1 + [N]=O	27.2
dimethylamino	C=C(C)C(CN(C)C)N=O	C=C(C)[CH]CN(C)C + [N]=O	26.9
H	C=C(C)C(C)N=O	C=C(C)[CH]C + [N]=O	26.8

**Deprotonation enthalpy**

substituent	molecule	product	deprotonation enthalpy (kcal/mol)
hydroxymethyl	Nc1cc2cccc(CO)c2[nH]1	Nc1cc2cccc(CO)c2[n-]1	340.5
nitro	Nc1cc2cccc([N+](=O)[O-])c2[nH]1	Nc1cc2cccc([N+](=O)[O-])c2[n-]1	341.3
methyl	Cc1cccc2cc(N)[nH]c12	Cc1cccc2cc(N)[n-]c12	346.9
H	Nc1cc2ccccc2[nH]1	Nc1cc2ccccc2[n-]1	347.0
vinyl	C=Cc1cccc2cc(N)[nH]c12	C=Cc1cccc2cc(N)[n-]c12	343.0